Geometry of CC(=O)O[C@H](CCc1ccccc1)CC(=O)O, C13H16O4 (computed, gas phase, Å, at the energy minimum):

Rotational constants (GHz): 0.864, 0.291, 0.250

33
CC(=O)O[C@H](CCc1ccccc1)CC(=O)O
C 1.6487 2.1090 1.2969
C 0.8505 0.8696 1.5627
O 1.1343 0.0040 2.3512
O -0.2493 0.8413 0.7855
C -1.0613 -0.3466 0.8632
C -1.6826 -0.5400 -0.5087
C -0.7549 -1.2450 -1.5032
C 0.5462 -0.5278 -1.7493
C 0.5914 0.5933 -2.5794
C 1.7817 1.2787 -2.7887
C 2.9521 0.8512 -2.1674
C 2.9199 -0.2643 -1.3386
C 1.7246 -0.9482 -1.1348
C -2.0820 -0.1432 1.9681
C -2.8379 -1.4022 2.2826
O -2.6043 -2.4949 1.8353
O -3.8349 -1.1741 3.1604
H 1.0331 2.9881 1.4763
H 1.9496 2.1176 0.2506
H 2.5209 2.1231 1.9404
H -0.4207 -1.1880 1.1224
H -1.9811 0.4394 -0.8891
H -2.5843 -1.1430 -0.3994
H -1.2867 -1.3614 -2.4493
H -0.5487 -2.2490 -1.1283
H -0.3151 0.9302 -3.0670
H 1.7986 2.1419 -3.4394
H 3.8802 1.3799 -2.3331
H 3.8228 -0.6055 -0.8518
H 1.7075 -1.8162 -0.4877
H -2.7916 0.6436 1.7090
H -1.5761 0.1680 2.8834
H -4.2504 -2.0295 3.3272